Reaction enthalpies from bond strengths, computed (isolated molecules, 298.15 K, bond dissociation enthalpies in kJ/mol, ±1.9 kJ/mol)

C#CCC(=C)C + chlorine (ClCl) -> chloromethane (CCl) + C#CCC(=C)Cl: ΔH -82 kJ/mol
  broken: C-C in C#CCC(=C)C 422, Cl-Cl in chlorine (ClCl) 242
  formed: C-Cl in chloromethane (CCl) 350, C-Cl in C#CCC(=C)Cl 396